Computed positions (Å), a relaxed molecule. Atoms in the order of the SMILES, hydrogens last

O1: at (-2.926, -0.520, -0.165)
C2: at (-1.593, -0.382, -0.263)
C3: at (-0.775, 0.280, 0.671)
C4: at (0.483, 0.149, 0.131)
C5: at (1.808, 0.621, 0.620)
F6: at (2.119, 0.095, 1.806)
F7: at (1.849, 1.947, 0.756)
F8: at (2.772, 0.271, -0.243)
N9: at (0.364, -0.539, -1.021)
N10: at (-0.913, -0.878, -1.284)
H11: at (-3.223, -1.015, -0.934)
H12: at (-1.061, 0.769, 1.583)
H13: at (1.095, -0.799, -1.656)

Bonds of each atom but hydrogen, with their lengths:
O1: C2 1.344, H11 0.962
C2: O1 1.344, C3 1.407, N10 1.323
C3: C2 1.407, C4 1.375, H12 1.074
C4: C3 1.375, C5 1.489, N9 1.347
C5: C4 1.489, F6 1.334, F7 1.334, F8 1.340
F6: C5 1.334
F7: C5 1.334
F8: C5 1.340
N9: C4 1.347, N10 1.347, H13 1.003
N10: C2 1.323, N9 1.347

Aromatic bonds: C2:C3, C2:N10, C3:C4, C4:N9, N9:N10

SMILES: Oc1cc(C(F)(F)F)[nH]n1